**Conformers of CO[C@H]1C[C@]2(O)CCNCC[C@H]2[C@@H]1S(=O)(=O)c1cccc(C=O)c1 (calculated, isolated molecules, atoms numbered as in the SMILES, hydrogens last, ±0.1 kcal/mol)**

| conformer | shape | energy above the lowest (kcal/mol) |
| --- | --- | --- |
| 1 | C1-O2-C3-C4 166°; C4-C5-O6-H31 38°; C12-C13-S14-O15 -59°; C13-S14-C17-C18 -96°; C20-C21-C22-O23 1°; hydrogen bond O6-H···O2 2.02 Å | 0.00 |
| 2 | C1-O2-C3-C4 -66°; C4-C5-O6-H31 -179°; C12-C13-S14-O15 -62°; C13-S14-C17-C18 -81°; C20-C21-C22-O23 0°; hydrogen bond O6-H···N9 1.97 Å | 1.72 |
| 3 | C1-O2-C3-C4 169°; C4-C5-O6-H31 39°; C12-C13-S14-O15 59°; C13-S14-C17-C18 105°; C20-C21-C22-O23 -177°; hydrogen bond O6-H···O2 2.02 Å | 1.73 |
| 4 | C1-O2-C3-C4 82°; C4-C5-O6-H31 -179°; C12-C13-S14-O15 -178°; C13-S14-C17-C18 71°; C20-C21-C22-O23 -2°; hydrogen bond O6-H···N9 1.97 Å | 3.02 |
| 5 | C1-O2-C3-C4 80°; C4-C5-O6-H31 -180°; C12-C13-S14-O15 57°; C13-S14-C17-C18 -97°; C20-C21-C22-O23 176°; hydrogen bond O6-H···N9 2.00 Å | 3.57 |